Computed positions (Å), displacements from the relaxed shape (Å), forces (kJ/mol/Å, ±0.9) and work on the way back, half of force times distance (kJ/mol), a distorted molecule. Atoms in the order of the SMILES, hydrogens last

## C=C[C@H](CCl)C[C@H](C=C)c1ccc(N)cc1

Positions:
C1 -3.468 -1.886 1.008
C2 -2.266 -1.661 1.537
C3 -0.955 -2.135 1.070
C4 -0.390 -3.164 1.992
Cl5 1.063 -3.999 1.360
C6 -0.005 -1.043 0.680
C7 -0.439 -0.155 -0.488
C8 -0.348 -0.822 -1.837
C9 0.245 -1.982 -2.118
C10 0.360 1.133 -0.504
C11 1.725 1.127 -0.794
C12 2.469 2.297 -0.776
C13 1.863 3.520 -0.480
N14 2.622 4.693 -0.412
C15 0.498 3.536 -0.194
C16 -0.236 2.356 -0.205
H17 -4.363 -1.482 1.455
H18 -3.580 -2.481 0.110
H19 -2.183 -1.054 2.434
H20 -1.193 -2.742 0.062
H21 -1.104 -3.944 2.240
H22 -0.083 -2.653 2.902
H23 0.077 -0.419 1.574
H24 0.992 -1.441 0.489
H25 -1.485 0.123 -0.331
H26 -0.787 -0.253 -2.650
H27 0.281 -2.348 -3.135
H28 0.708 -2.599 -1.360
H29 2.211 0.193 -1.046
H30 3.529 2.267 -0.998
H31 2.093 5.533 -0.576
H32 3.456 4.674 -0.976
H33 0.013 4.474 0.041
H34 -1.295 2.391 0.019

Displacements:
C1 0.000 0.000 0.000
C2 0.000 0.000 0.000
C3 0.021 0.055 0.092
C4 0.000 0.000 0.000
Cl5 0.000 0.000 0.000
C6 0.000 0.000 0.000
C7 0.000 0.000 0.000
C8 0.000 0.000 0.000
C9 0.000 0.000 0.000
C10 0.000 0.000 0.000
C11 0.000 0.000 0.000
C12 0.000 0.000 0.000
C13 0.000 0.000 0.000
N14 0.000 0.000 0.000
C15 0.000 0.000 0.000
C16 0.000 0.000 0.000
H17 0.000 0.000 0.000
H18 0.000 0.000 0.000
H19 0.000 0.000 0.000
H20 0.000 0.000 0.000
H21 0.000 0.000 0.000
H22 0.000 0.000 0.000
H23 0.000 0.000 0.000
H24 0.000 0.000 0.000
H25 0.000 0.000 0.000
H26 0.000 0.000 0.000
H27 0.000 0.000 0.000
H28 0.000 0.000 0.000
H29 0.000 0.000 0.000
H30 0.000 0.000 0.000
H31 0.000 0.000 0.000
H32 0.000 0.000 0.000
H33 0.000 0.000 0.000
H34 0.000 0.000 0.000

Forces:
C1 19.9 -11.7 -13.7
C2 -28.9 63.1 92.4
C3 -95.8 -262.9 -439.9
C4 36.2 10.2 93.5
Cl5 -10.8 10.3 -5.1
C6 41.5 70.0 60.4
C7 -9.8 -9.1 1.3
C8 -1.8 1.5 -2.1
C9 3.1 -3.0 -2.3
C10 1.5 -0.1 1.7
C11 -1.5 -4.0 0.0
C12 1.8 3.6 -0.7
C13 1.3 -1.6 -0.6
N14 1.3 -1.9 -0.1
C15 2.6 2.1 0.5
C16 -3.9 -3.1 -0.8
H17 1.2 1.8 2.4
H18 1.8 0.8 0.6
H19 -28.9 12.6 12.6
H20 43.0 108.7 179.8
H21 -3.8 8.7 -8.1
H22 14.3 -23.7 25.1
H23 25.2 29.4 -5.0
H24 -4.5 -5.8 2.6
H25 -1.1 0.2 -0.9
H26 0.3 -0.9 2.1
H27 -0.6 1.1 2.5
H28 -0.8 0.5 0.4
H29 -0.6 2.0 -0.1
H30 -1.2 0.0 -0.1
H31 -0.1 0.6 -0.3
H32 -1.9 0.2 0.9
H33 -0.9 0.7 0.4
H34 1.9 -0.2 0.3

Work:
C1 0.0
C2 0.0
C3 28.5
C4 0.0
Cl5 0.0
C6 0.0
C7 0.0
C8 0.0
C9 0.0
C10 0.0
C11 0.0
C12 0.0
C13 0.0
N14 0.0
C15 0.0
C16 0.0
H17 0.0
H18 0.0
H19 0.0
H20 0.0
H21 0.0
H22 0.0
H23 0.0
H24 0.0
H25 0.0
H26 0.0
H27 0.0
H28 0.0
H29 0.0
H30 0.0
H31 0.0
H32 0.0
H33 0.0
H34 0.0

Sum of the work: 28.5 kJ/mol. Energy above the relaxed shape: 30.2 kJ/mol